**Calculated enthalpies of isomers (isolated molecules, 298.15 K)**

**C8H10O2 (±1.9 kJ/mol)**

isomer: enthalpy above the lowest of these (kJ/mol)
C#C[C@](O)(CC#CC)OC: 238
COC/C=C/c1ccco1: 41
CC#C/C(C)=C\CC(=O)O: 0

**C5H8O (±1.2 kJ/mol)**

C#CCOCC: 139
C[C@H]1C=COC1: 0

**C11H10O (±0.9 kJ/mol)**

C#CC[C@H]1O[C@H]1c1ccccc1: 2
C#CC[C@H]1O[C@@H]1c1ccccc1: 0

**C16H17FN4S2 (±1.4 kJ/mol)**

C[C@H](/C(=C(/F)c1ccnnn1)c1nccs1)[C@@]12CCS[C@@H]1CC2: 0
C[C@H](/C(=C(/F)c1ccnnn1)c1nccs1)[C@]12CCS[C@H]1CC2: 0

**C6H10O4 (±0.8 kJ/mol)**

COC(=O)[C@H]1CO[C@H](O)C1: 3
COC(=O)[C@H]1CO[C@@H](O)C1: 0

**C7H13ClN2O4 (±3 kJ/mol)**

COCO[C@]1(Cl)CCC[C@H]([N+](=O)[O-])N1: 45
C[C@]1(Cl)CO[C@](C)(N)[C@@H](O)[C@@H]1[N+](=O)[O-]: 0

**C9H15N3O2 (±1 kJ/mol)**

C=C[C@H](N/C=C/NC(C)=O)NC(C)=O: 21
C=C[C@H](N/C=C\NC(C)=O)NC(C)=O: 0

**C8H17NO (±0.8 kJ/mol)**

CC[C@H]1CCOC[C@H]1CN: 6
CC[C@H]1CCOC[C@@H]1CN: 0